Calculated positions (Å), relaxed molecules. Atoms in the order of the SMILES, hydrogens last

{"atoms": ["C", "Si", "C", "C", "C", "C", "C", "N", "N", "H", "H", "H", "H", "H", "H", "H", "H", "H", "H", "H", "H"],
 "positions": [[0.365, 0.517, 2.285], [0.207, -0.495, 0.732], [-1.154, -1.765, 0.888], [1.811, -1.363, 0.328], [-0.218, 0.65, -0.683], [-0.436, 0.345, -2.053], [-0.716, 1.547, -2.658], [-0.659, 2.48, -1.682], [-0.36, 1.967, -0.478], [-0.569, 1.035, 2.504], [0.618, -0.112, 3.139], [1.141, 1.274, 2.171], [-2.109, -1.288, 1.112], [-1.271, -2.326, -0.04], [-0.937, -2.48, 1.684], [2.627, -0.648, 0.216], [1.726, -1.918, -0.607], [2.085, -2.071, 1.112], [-0.394, -0.62, -2.528], [-0.946, 1.806, -3.675], [-0.81, 3.468, -1.768]]}

Bonds of each atom but hydrogen, with their lengths:
C1: Si2 1.860, H10 1.090, H11 1.090, H12 1.090
Si2: C1 1.860, C3 1.868, C4 1.868, C5 1.869
C3: Si2 1.868, H13 1.091, H14 1.091, H15 1.092
C4: Si2 1.868, H16 1.091, H17 1.091, H18 1.091
C5: Si2 1.869, C6 1.420, N9 1.340
C6: C5 1.420, C7 1.374, H19 1.076
C7: C6 1.374, N8 1.351, H20 1.074
N8: C7 1.351, N9 1.342, H21 1.003
N9: C5 1.340, N8 1.342

Aromatic bonds: C5:C6, C5:N9, C6:C7, C7:N8, N8:N9

SMILES: C[Si](C)(C)c1cc[nH]n1


{"atoms": ["C", "C", "O", "O", "C", "C", "C", "C", "C", "C", "C", "C", "C", "S", "H", "H", "H", "H", "H", "H", "H", "H", "H", "H", "H", "H", "H", "H", "H", "H"],
 "positions": [[3.027, -0.832, -1.677], [1.535, -0.829, -1.527], [0.751, -1.257, -2.337], [1.175, -0.282, -0.35], [-0.244, -0.299, -0.049], [-0.51, 0.893, 0.85], [-0.112, 2.241, 0.251], [-0.786, 2.496, -1.092], [-0.448, 3.353, 1.237], [-0.615, -1.615, 0.554], [-1.211, -2.668, -0.082], [-1.394, -3.795, 0.764], [-0.924, -3.575, 2.027], [-0.268, -2.004, 2.197], [3.426, 0.158, -1.478], [3.288, -1.155, -2.678], [3.453, -1.516, -0.945], [-0.782, -0.207, -0.99], [0.016, 0.75, 1.797], [-1.58, 0.896, 1.079], [0.97, 2.231, 0.098], [-1.872, 2.439, -0.994], [-0.538, 3.491, -1.46], [-0.478, 1.777, -1.851], [-1.525, 3.406, 1.401], [0.031, 3.185, 2.201], [-0.119, 4.322, 0.86], [-1.483, -2.631, -1.126], [-1.848, -4.722, 0.45], [-0.935, -4.248, 2.867]]}

Bonds of each atom but hydrogen, with their lengths:
C1: C2 1.500, H15 1.086, H16 1.084, H17 1.089
C2: C1 1.500, O3 1.206, O4 1.347
O3: C2 1.206
O4: C2 1.347, C5 1.451
C5: O4 1.451, C6 1.517, C10 1.494, H18 1.088
C6: C5 1.517, C7 1.528, H19 1.093, H20 1.094
C7: C6 1.528, C8 1.524, C9 1.524, H21 1.093
C8: C7 1.524, H22 1.092, H23 1.089, H24 1.090
C9: C7 1.524, H25 1.091, H26 1.089, H27 1.091
C10: C5 1.494, C11 1.367, S14 1.724
C11: C10 1.367, C12 1.421, H28 1.079
C12: C11 1.421, C13 1.365, H29 1.079
C13: C12 1.365, S14 1.711, H30 1.076
S14: C10 1.724, C13 1.711

Double bond: C2=O3
Aromatic bonds: C10:C11, C10:S14, C11:C12, C12:C13, C13:S14

SMILES: CC(=O)O[C@H](CC(C)C)c1cccs1


{"atoms": ["C", "C", "C", "C", "C", "C", "O", "C", "C", "C", "C", "C", "O", "H", "H", "H", "H", "H", "H", "H", "H", "H", "H", "H", "H"],
 "positions": [[2.399, 1.75, 1.188], [1.242, 1.611, 0.532], [0.698, 0.311, 0.094], [1.539, -0.766, -0.222], [1.025, -1.987, -0.61], [-0.358, -2.169, -0.704], [-0.765, -3.404, -1.096], [-2.158, -3.609, -1.219], [-1.212, -1.112, -0.411], [-0.675, 0.114, -0.02], [0.416, 2.807, 0.209], [-0.355, 3.507, 1.245], [0.854, 4.059, 0.722], [2.752, 2.734, 1.459], [2.992, 0.893, 1.469], [2.611, -0.634, -0.18], [1.672, -2.814, -0.86], [-2.591, -2.94, -1.965], [-2.283, -4.638, -1.539], [-2.664, -3.462, -0.263], [-2.283, -1.223, -0.478], [-1.354, 0.924, 0.215], [0.038, 2.855, -0.808], [-0.283, 3.147, 2.264], [-1.255, 4.044, 0.978]]}

Bonds of each atom but hydrogen, with their lengths:
C1: C2 1.337, H14 1.080, H15 1.079
C2: C1 1.337, C3 1.476, C11 1.489
C3: C2 1.476, C4 1.403, C10 1.392
C4: C3 1.403, C5 1.380, H16 1.081
C5: C4 1.380, C6 1.398, H17 1.079
C6: C5 1.398, O7 1.358, C9 1.390
O7: C6 1.358, C8 1.413
C8: O7 1.413, H18 1.092, H19 1.085, H20 1.092
C9: C6 1.390, C10 1.394, H21 1.079
C10: C3 1.392, C9 1.394, H22 1.083
C11: C2 1.489, C12 1.469, O13 1.422, H23 1.086
C12: C11 1.469, O13 1.428, H24 1.083, H25 1.082
O13: C11 1.422, C12 1.428

Double bond: C1=C2
Aromatic bonds: C3:C4, C3:C10, C4:C5, C5:C6, C6:C9, C9:C10

SMILES: C=C(c1ccc(OC)cc1)[C@H]1CO1


{"atoms": ["C", "N", "C", "C", "C", "C", "C", "H", "H", "H", "H", "H", "H", "H", "H", "H", "H", "H", "H", "H"],
 "positions": [[1.172, 2.325, 0.409], [1.095, 0.903, 0.119], [-0.014, 0.309, 0.32], [-1.259, 0.988, 0.84], [-0.132, -1.164, 0.002], [1.211, -1.819, -0.274], [-1.082, -1.355, -1.183], [2.079, 2.727, -0.034], [1.224, 2.491, 1.488], [0.318, 2.888, 0.025], [-1.036, 1.558, 1.741], [-1.655, 1.688, 0.104], [-2.035, 0.263, 1.071], [-0.588, -1.639, 0.878], [1.892, -1.693, 0.565], [1.073, -2.884, -0.461], [1.68, -1.368, -1.146], [-1.242, -2.415, -1.375], [-2.053, -0.892, -1.011], [-0.647, -0.909, -2.079]]}

Bonds of each atom but hydrogen, with their lengths:
C1: N2 1.453, H8 1.087, H9 1.093, H10 1.093
N2: C1 1.453, C3 1.274
C3: N2 1.274, C4 1.510, C5 1.512
C4: C3 1.510, H11 1.089, H12 1.090, H13 1.087
C5: C3 1.512, C6 1.519, C7 1.531, H14 1.096
C6: C5 1.519, H15 1.088, H16 1.090, H17 1.088
C7: C5 1.531, H18 1.089, H19 1.089, H20 1.091

Double bond: N2=C3

SMILES: C/N=C(\C)C(C)C


{"atoms": ["C", "S", "C", "C", "C", "N", "C", "C", "N", "N", "H", "H", "H", "H", "H"],
 "positions": [[1.217, -0.862, -2.33], [0.145, -1.857, -1.284], [-0.249, -0.715, -0.032], [-1.084, -1.121, 1.019], [-1.37, -0.184, 1.987], [-0.886, 1.069, 1.952], [-0.11, 1.333, 0.911], [0.431, 2.676, 0.838], [0.869, 3.744, 0.771], [0.243, 0.521, -0.09], [0.685, 0.008, -2.699], [1.499, -1.51, -3.155], [2.098, -0.55, -1.779], [-1.481, -2.124, 1.065], [-2.005, -0.425, 2.828]]}

Bonds of each atom but hydrogen, with their lengths:
C1: S2 1.798, H11 1.084, H12 1.086, H13 1.085
S2: C1 1.798, C3 1.740
C3: S2 1.740, C4 1.402, N10 1.332
C4: C3 1.402, C5 1.377, H14 1.080
C5: C4 1.377, N6 1.344, H15 1.081
N6: C5 1.344, C7 1.325
C7: N6 1.325, C8 1.450, N10 1.336
C8: C7 1.450, N9 1.156
N9: C8 1.156
N10: C3 1.332, C7 1.336

Triple bond: C8#N9
Aromatic bonds: C3:C4, C3:N10, C4:C5, C5:N6, N6:C7, C7:N10

SMILES: CSc1ccnc(C#N)n1


{"atoms": ["O", "C", "C", "C", "C", "C", "C", "Cl", "S", "H", "H", "H", "H", "H", "H", "H"],
 "positions": [[-2.077, -2.311, 1.035], [-2.27, -0.936, 0.744], [-1.031, -0.264, 0.245], [-0.876, 0.457, -0.907], [0.438, 0.972, -1.063], [1.263, 0.632, -0.027], [2.698, 0.973, 0.124], [3.773, -0.393, -0.34], [0.436, -0.322, 1.142], [-1.693, -2.725, 0.258], [-3.058, -0.789, 0.002], [-2.605, -0.491, 1.679], [-1.681, 0.615, -1.609], [0.768, 1.56, -1.906], [2.957, 1.802, -0.526], [2.959, 1.221, 1.148]]}

Bonds of each atom but hydrogen, with their lengths:
O1: C2 1.419, H10 0.961
C2: O1 1.419, C3 1.495, H11 1.092, H12 1.088
C3: C2 1.495, C4 1.368, S9 1.720
C4: C3 1.368, C5 1.420, H13 1.080
C5: C4 1.420, C6 1.367, H14 1.079
C6: C5 1.367, C7 1.483, S9 1.721
C7: C6 1.483, Cl8 1.799, H15 1.085, H16 1.085
Cl8: C7 1.799
S9: C3 1.720, C6 1.721

Aromatic bonds: C3:C4, C3:S9, C4:C5, C5:C6, C6:S9

SMILES: OCc1ccc(CCl)s1